Tautomers (computed, gas phase, 298.15 K, ±1.7 kJ/mol):

tautomer A	tautomer B	ΔH (A to B) (kJ/mol)	ΔG (A to B) (kJ/mol)	B at equilibrium (%)
NCc1ccc(NO)o1	NCC1=CCC(=NO)O1	-12.9	-11.1	99
NCc1ccc(NO)o1	NCC1=CCC(N=O)O1	66.4	68.1	<1